Isomers, calculated (gas phase, 298.15 K):

C6H6N6O2S (±0.7 kcal/mol)

isomer	ΔH relative to the lowest isomer listed (kcal/mol)
Nc1cnc2nc(S(N)(=O)=O)ncc2n1	0.0
O=S(=O)(Nc1cn[nH]n1)c1cncnc1	32.6
O=S(=O)(Nc1cnncn1)c1cnc[nH]1	33.1
O=S(=O)(Nc1ccnnn1)c1ncc[nH]1	48.9
CN(c1nsc([N+](=O)[O-])n1)c1cnc[nH]1	70.0
O=C(Cc1nnsc1NO)c1c[nH]nn1	74.6

C7H11FO (±0.19 kcal/mol)

isomer	ΔH relative to the lowest isomer listed (kcal/mol)
CCC/C=C/C(=O)CF	0.0
CCC/C=C\C(=O)CF	1.8

C4H6N2O3 (±0.19 kcal/mol)

isomer	ΔH relative to the lowest isomer listed (kcal/mol)
N[C@H]1C(=O)NC(=O)[C@@H]1O	0.0
N[C@H]1C(=O)NC(=O)[C@H]1O	0.8

C9H15N (±0.2 kcal/mol)

isomer	ΔH relative to the lowest isomer listed (kcal/mol)
C#C[C@H]1NCCCC[C@@H]1C	0.0
C#C[C@H]1NCCCC[C@H]1C	0.7

C17H20FN5O (±1 kcal/mol)

isomer	ΔH relative to the lowest isomer listed (kcal/mol)
CCO[C@H]1C[C@H](F)Cc2c(/C=N/c3ncncc3NC)cncc21	0.0
CN(c1noc(F)n1)c1ccnn1C#C[C@H]1CC[C@H]2CCCC[C@@H]21	70.8

C9H21N2PS2 (±0.2 kcal/mol)

isomer	ΔH relative to the lowest isomer listed (kcal/mol)
CSCP(CSC)[C@H]1CNCC[C@@H]1N	0.0
CSCP(CSC)[C@H]1CNCC[C@H]1N	0.7

C15H17ClF2N2O (±0.3 kcal/mol)

isomer	ΔH relative to the lowest isomer listed (kcal/mol)
N#C[C@H]1CCCO[C@@]1(Cl)CCCc1ccc(C(F)F)nc1	0.0
N#C[C@H]1CCCO[C@]1(Cl)CCCc1ccc(C(F)F)nc1	0.7

C9H18N2O (±0.2 kcal/mol)

isomer	ΔH relative to the lowest isomer listed (kcal/mol)
CC(C)[C@H]1CNC[C@H](C(N)=O)C1	0.0
CC(C)[C@H]1CNC[C@@H](C(N)=O)C1	0.2